# Calculated isomers of C14H12O (isolated molecules, 298.15 K, ±0.7 kcal/mol)

isomer: relative enthalpy (kcal/mol)
CC#Cc1ccc(-c2ccc(C)cc2)o1: 48.1
c1ccc(-c2cccc([C@@H]3CO3)c2)cc1: 30.1
O=Cc1cccc(Cc2ccccc2)c1: 7.7
Cc1ccc(-c2cccc(C=O)c2)cc1: 3.6
CC(=O)c1ccc(-c2ccccc2)cc1: 0.0